Computed conformers (isolated molecules, atoms numbered as in the SMILES, hydrogens last, ±0.4 kJ/mol)

**COC(=O)c1scc2nccc(OC(C)=O)c12**

{"conformer": "1", "shape": "C1-O2-C3-O4 0°; O2-C3-C5-S6 9°; C11-C12-O13-C14 -115°; C12-O13-C14-C15 -179°", "relative_energy_kj_per_mol": 0.0}
{"conformer": "2", "shape": "C1-O2-C3-O4 1°; O2-C3-C5-S6 158°; C11-C12-O13-C14 -86°; C12-O13-C14-C15 178°", "relative_energy_kj_per_mol": 13.0}

**COC(=O)c1sccc1NC(=O)c1ncon1**

{"conformer": "1", "shape": "C1-O2-C3-O4 0°; O2-C3-C5-S6 0°; C8-C9-N10-C11 -1°; C9-N10-C11-O12 0°; N10-C11-C13-N14 1°; hydrogen bond N10-H···O4 1.99 Å", "relative_energy_kj_per_mol": 0.0}
{"conformer": "2", "shape": "C1-O2-C3-O4 0°; O2-C3-C5-S6 0°; C8-C9-N10-C11 1°; C9-N10-C11-O12 -1°; N10-C11-C13-N14 179°; hydrogen bond N10-H···O4 1.97 Å", "relative_energy_kj_per_mol": 2.3}
{"conformer": "3", "shape": "C1-O2-C3-O4 0°; O2-C3-C5-S6 -180°; C8-C9-N10-C11 -1°; C9-N10-C11-O12 0°; N10-C11-C13-N14 0°", "relative_energy_kj_per_mol": 8.5}
{"conformer": "4", "shape": "C1-O2-C3-O4 0°; O2-C3-C5-S6 180°; C8-C9-N10-C11 1°; C9-N10-C11-O12 0°; N10-C11-C13-N14 180°", "relative_energy_kj_per_mol": 10.2}

**COC(=O)c1snc(Cl)c1C(=O)N[C@H]1CC[C@H]2CCNCC[C@H]2C1**

{"conformer": "1", "shape": "C1-O2-C3-O4 1°; O2-C3-C5-S6 24°; C8-C10-C11-O12 -40°; C10-C11-N13-C14 174°; C11-N13-C14-C15 159°; N13 on C14 equatorial; C18 on C17 axial; C22 on C23 equatorial; hydrogen bond N13-H···O4 2.00 Å", "relative_energy_kj_per_mol": 0.0}
{"conformer": "2", "shape": "C1-O2-C3-O4 -1°; O2-C3-C5-S6 3°; C8-C10-C11-O12 -69°; C10-C11-N13-C14 175°; C11-N13-C14-C15 84°; N13 on C14 equatorial; C18 on C17 axial; C22 on C23 equatorial", "relative_energy_kj_per_mol": 3.4}
{"conformer": "3", "shape": "C1-O2-C3-O4 0°; O2-C3-C5-S6 8°; C8-C10-C11-O12 -86°; C10-C11-N13-C14 180°; C11-N13-C14-C15 78°; N13 on C14 equatorial; C18 on C17 axial; C22 on C23 equatorial", "relative_energy_kj_per_mol": 3.9}
{"conformer": "4", "shape": "C1-O2-C3-O4 -2°; O2-C3-C5-S6 179°; C8-C10-C11-O12 82°; C10-C11-N13-C14 -177°; C11-N13-C14-C15 153°; N13 on C14 axial; C18 on C17 equatorial; C22 on C23 axial", "relative_energy_kj_per_mol": 11.7}
{"conformer": "5", "shape": "C1-O2-C3-O4 -1°; O2-C3-C5-S6 -24°; C8-C10-C11-O12 41°; C10-C11-N13-C14 -174°; C11-N13-C14-C15 75°; hydrogen bond N13-H···O4 2.02 Å", "relative_energy_kj_per_mol": 13.8}

**COC(=O)c1snc(Cl)c1C(=O)N[C@H]1CC[C@@H]2CCNCC[C@@H]2C1**

{"conformer": "1", "shape": "C1-O2-C3-O4 1°; O2-C3-C5-S6 -2°; C8-C10-C11-O12 72°; C10-C11-N13-C14 -177°; C11-N13-C14-C15 154°; N13 on C14 equatorial; C18 on C17 equatorial; C22 on C23 axial", "relative_energy_kj_per_mol": 0.0}
{"conformer": "2", "shape": "C1-O2-C3-O4 2°; O2-C3-C5-S6 178°; C8-C10-C11-O12 -79°; C10-C11-N13-C14 175°; C11-N13-C14-C15 159°; N13 on C14 equatorial; C18 on C17 equatorial; C22 on C23 axial", "relative_energy_kj_per_mol": 0.1}
{"conformer": "3", "shape": "C1-O2-C3-O4 -6°; O2-C3-C5-S6 150°; C8-C10-C11-O12 124°; C10-C11-N13-C14 173°; C11-N13-C14-C15 159°; N13 on C14 equatorial; C18 on C17 equatorial; C22 on C23 axial", "relative_energy_kj_per_mol": 2.3}
{"conformer": "4", "shape": "C1-O2-C3-O4 2°; O2-C3-C5-S6 -175°; C8-C10-C11-O12 -79°; C10-C11-N13-C14 4°; C11-N13-C14-C15 143°; N13 on C14 equatorial; C18 on C17 equatorial; C22 on C23 axial", "relative_energy_kj_per_mol": 4.0}
{"conformer": "5", "shape": "C1-O2-C3-O4 1°; O2-C3-C5-S6 25°; C8-C10-C11-O12 -38°; C10-C11-N13-C14 176°; C11-N13-C14-C15 -60°; N13 on C14 equatorial; C18 on C17 equatorial; C22 on C23 axial; hydrogen bond N13-H···O4 1.98 Å", "relative_energy_kj_per_mol": 5.0}

**COC(=O)c1snc(F)c1N(O)C(C)(C)CNc1cccnn1**

{"conformer": "1", "shape": "C1-O2-C3-O4 0°; O2-C3-C5-S6 -9°; C8-C10-N11-O12 41°; C10-N11-O12-H27 132°; C10-N11-C13-C14 75°; hydrogen bond O12-H···N23 1.84 Å", "relative_energy_kj_per_mol": 0.0}
{"conformer": "2", "shape": "C1-O2-C3-O4 0°; O2-C3-C5-S6 5°; C8-C10-N11-O12 42°; C10-N11-O12-H27 112°; C10-N11-C13-C14 77°; hydrogen bond N17-H···O4 2.16 Å", "relative_energy_kj_per_mol": 16.4}
{"conformer": "3", "shape": "C1-O2-C3-O4 9°; O2-C3-C5-S6 3°; C8-C10-N11-O12 -42°; C10-N11-O12-H27 -109°; C10-N11-C13-C14 161°", "relative_energy_kj_per_mol": 19.6}
{"conformer": "4", "shape": "C1-O2-C3-O4 3°; O2-C3-C5-S6 -18°; C8-C10-N11-O12 -52°; C10-N11-O12-H27 -107°; C10-N11-C13-C14 169°; hydrogen bond N17-H···O4 2.20 Å", "relative_energy_kj_per_mol": 20.3}
{"conformer": "5", "shape": "C1-O2-C3-O4 0°; O2-C3-C5-S6 0°; C8-C10-N11-O12 -139°; C10-N11-O12-H27 -60°; C10-N11-C13-C14 -47°; hydrogen bond O12-H···O4 1.78 Å", "relative_energy_kj_per_mol": 29.7}

**COC(=O)c1snc(OC(F)(F)F)c1C=O**

{"conformer": "1", "shape": "C1-O2-C3-O4 0°; O2-C3-C5-S6 0°; N7-C8-O9-C10 1°; C8-O9-C10-F11 -62°; C8-C14-C15-O16 0°", "relative_energy_kj_per_mol": 0.0}
{"conformer": "2", "shape": "C1-O2-C3-O4 -1°; O2-C3-C5-S6 177°; N7-C8-O9-C10 2°; C8-O9-C10-F11 180°; C8-C14-C15-O16 -3°", "relative_energy_kj_per_mol": 4.4}
{"conformer": "3", "shape": "C1-O2-C3-O4 0°; O2-C3-C5-S6 1°; N7-C8-O9-C10 -82°; C8-O9-C10-F11 -48°; C8-C14-C15-O16 -5°", "relative_energy_kj_per_mol": 5.7}
{"conformer": "4", "shape": "C1-O2-C3-O4 6°; O2-C3-C5-S6 -132°; N7-C8-O9-C10 -4°; C8-O9-C10-F11 -60°; C8-C14-C15-O16 -160°", "relative_energy_kj_per_mol": 7.4}